Calculated positions (bohr) and forces (hartree/bohr, ±0.00018), distorted molecules. Atoms in the order of the SMILES, hydrogens last

## CC(=O)O[C@@H]1CC[C@H]1C(F)(F)F

Energy above the relaxed shape: 0.3522 hartree

C1: at (3.155, 5.431, 1.234); force (0.0751, -0.0182, -0.0444)
C2: at (0.947, 3.809, 0.554); force (0.0332, 0.0750, -0.0187)
O3: at (-1.008, 4.783, -0.242); force (0.0200, -0.0346, 0.0143)
O4: at (1.730, 1.440, 0.514); force (-0.0720, -0.0030, -0.0539)
C5: at (-0.676, 0.203, -0.546); force (0.2497, -0.0677, 0.5378)
C6: at (-2.647, 0.175, 1.691); force (-0.0677, -0.0250, 0.0003)
C7: at (-2.738, -3.351, 0.435); force (0.0106, 0.0481, 0.1519)
C8: at (-0.171, -2.594, -0.133); force (0.0683, -0.0412, 0.0155)
C9: at (0.518, -3.882, -2.475); force (-0.0261, -0.0771, -0.0594)
F10: at (2.608, -3.319, -3.562); force (0.0481, 0.0016, 0.0079)
F11: at (-1.143, -3.480, -4.428); force (-0.0127, 0.0061, 0.0210)
F12: at (0.324, -6.693, -2.267); force (0.0141, 0.0632, 0.0079)
H13: at (5.081, 5.141, -0.817); force (-0.0564, -0.0014, 0.0600)
H14: at (4.212, 4.889, 2.967); force (-0.0097, 0.0076, -0.0142)
H15: at (2.908, 7.373, 0.856); force (-0.0111, 0.0200, 0.0115)
H16: at (-1.422, 0.193, -1.839); force (-0.2241, 0.0488, -0.4512)
H17: at (-1.922, 0.044, 3.814); force (-0.0114, 0.0052, -0.0538)
H18: at (-4.850, 1.270, 1.529); force (0.0768, -0.0299, 0.0031)
H19: at (-3.098, -4.354, 2.233); force (0.0080, -0.0030, -0.0164)
H20: at (-4.268, -3.412, -0.622); force (-0.0568, -0.0028, -0.0679)
H21: at (1.501, -3.282, 1.549); force (-0.0558, 0.0283, -0.0513)

Bond to hydrogen, length, relaxed length, force on H away from its neighbour:
C1–H13 2.828 2.055 -0.0818
C1–H14 2.101 2.056 -0.0186
C1–H15 1.994 2.048 0.0187
C5–H16 1.493 2.057 0.5025
C6–H17 2.247 2.058 -0.0548
C6–H18 2.465 2.048 -0.0821
C7–H19 2.090 2.051 -0.0140
C7–H20 1.861 2.056 0.0854
C8–H21 2.469 2.057 -0.0806

## C#C[C@@H]1C(=O)N[C@@H]1S

Energy above the relaxed shape: 0.0091 hartree

C1: at (-3.871, -2.712, 1.503); force (-0.0092, -0.0017, 0.0089)
C2: at (-1.806, -2.169, 0.670); force (-0.0153, -0.0024, 0.0025)
C3: at (0.604, -1.383, -0.332); force (0.0081, -0.0313, -0.0026)
C4: at (2.404, -0.041, 1.578); force (0.0052, -0.0448, 0.0285)
O5: at (3.388, -0.662, 3.545); force (-0.0070, 0.0097, -0.0115)
N6: at (2.541, 1.919, 0.049); force (0.0229, 0.0917, -0.0162)
C7: at (0.795, 1.098, -1.860); force (-0.0012, -0.0109, -0.0030)
S8: at (-1.966, 2.840, -2.540); force (-0.0098, 0.0099, 0.0046)
H9: at (-5.686, -3.176, 2.401); force (0.0226, 0.0048, -0.0127)
H10: at (1.608, -2.973, -1.322); force (-0.0104, 0.0137, 0.0110)
H11: at (3.353, 3.746, 0.190); force (-0.0118, -0.0372, 0.0031)
H12: at (1.690, 0.831, -3.668); force (0.0035, -0.0010, -0.0079)
H13: at (-3.065, 2.621, -0.249); force (0.0025, -0.0004, -0.0046)

Bond to hydrogen, length, relaxed length, force on H away from its neighbour:
C1–H9 2.077 2.007 -0.0263
C3–H10 2.125 2.057 -0.0203
N6–H11 2.004 1.901 -0.0385
C7–H12 2.035 2.058 0.0087
S8–H13 2.550 2.531 -0.0052

## N#CC/C=C\[C@@H]1C[C@H]1c1ccc(Cl)cc1

Energy above the relaxed shape: 0.0235 hartree

N1: at (-1.451, 3.474, -5.088); force (0.0196, 0.0006, -0.0019)
C2: at (0.749, 3.379, -5.078); force (-0.0184, -0.0052, 0.0056)
C3: at (3.510, 3.113, -4.890); force (-0.0099, -0.0135, 0.0014)
C4: at (4.381, 0.366, -4.858); force (-0.0273, 0.0099, 0.0394)
C5: at (3.904, -1.153, -2.843); force (0.0217, -0.0102, -0.0438)
C6: at (2.636, -0.466, -0.550); force (-0.0074, 0.0449, 0.0209)
C7: at (3.258, -1.801, 1.888); force (0.0456, -0.0359, 0.0014)
C8: at (0.814, -2.233, 0.674); force (-0.0066, -0.0348, -0.0178)
C9: at (-1.470, -1.283, 1.836); force (-0.0650, 0.0199, 0.0256)
C10: at (-3.290, 0.164, 0.478); force (0.0212, -0.0104, 0.0224)
C11: at (-5.503, 1.092, 1.687); force (0.0280, -0.0119, -0.0547)
C12: at (-6.052, 0.391, 4.077); force (0.0293, -0.0060, 0.0016)
Cl13: at (-8.705, 1.477, 5.336); force (-0.0350, 0.0105, 0.0231)
C14: at (-4.316, -1.026, 5.470); force (-0.0173, 0.0049, 0.0049)
C15: at (-2.136, -1.873, 4.417); force (0.0220, 0.0111, -0.0506)
H16: at (4.107, 4.047, -3.194); force (0.0029, 0.0074, 0.0091)
H17: at (4.268, 4.120, -6.454); force (0.0111, 0.0072, -0.0128)
H18: at (5.189, -0.286, -6.537); force (0.0131, -0.0136, -0.0190)
H19: at (4.519, -3.142, -3.051); force (-0.0045, 0.0118, 0.0048)
H20: at (2.154, 1.584, -0.252); force (0.0046, -0.0242, -0.0075)
H21: at (3.357, -0.781, 3.634); force (-0.0020, 0.0073, 0.0027)
H22: at (4.750, -3.355, 1.757); force (-0.0241, 0.0236, 0.0014)
H23: at (0.562, -4.071, -0.312); force (0.0042, 0.0139, 0.0072)
H24: at (-2.805, 0.566, -1.470); force (-0.0084, 0.0061, 0.0003)
H25: at (-6.752, 2.164, 0.496); force (-0.0064, 0.0045, 0.0045)
H26: at (-4.777, -1.369, 7.392); force (-0.0007, -0.0065, 0.0137)
H27: at (-0.772, -2.939, 5.397); force (0.0098, -0.0115, 0.0182)

Bond to hydrogen, length, relaxed length, force on H away from its neighbour:
C3–H16 2.026 2.061 0.0119
C3–H17 2.009 2.056 0.0178
C4–H18 1.974 2.042 0.0260
C5–H19 2.092 2.049 -0.0130
C6–H20 2.127 2.043 -0.0254
C7–H21 2.025 2.040 0.0059
C7–H22 2.158 2.042 -0.0337
C8–H23 2.101 2.048 -0.0160
C10–H24 2.047 2.045 -0.0011
C11–H25 2.032 2.041 0.0037
C14–H26 2.006 2.041 0.0144
C15–H27 1.989 2.044 0.0218

## N#CC/C=C/[C@@H]1C[C@H]1O

Energy above the relaxed shape: 0.0448 hartree

N1: at (6.256, -4.294, -0.048); force (0.0001, -0.0003, 0.0002)
C2: at (5.331, -2.780, -1.321); force (-0.0002, 0.0003, -0.0002)
C3: at (4.125, -0.861, -2.900); force (0.0000, -0.0007, -0.0005)
C4: at (1.509, -0.163, -2.031); force (-0.0019, 0.0005, 0.0003)
C5: at (0.315, -1.190, -0.067); force (0.0018, 0.0022, 0.0083)
C6: at (-2.228, -0.470, 0.828); force (-0.0132, -0.0452, -0.0191)
C7: at (-3.552, 1.895, -0.064); force (-0.0419, -0.0025, -0.0424)
C8: at (-2.875, 1.570, 2.471); force (0.1623, 0.0992, 0.0567)
O9: at (-4.337, 1.704, 4.477); force (-0.0544, -0.0117, 0.0328)
H10: at (4.068, -1.567, -4.838); force (0.0001, 0.0001, 0.0003)
H11: at (5.344, 0.803, -2.922); force (-0.0004, 0.0001, 0.0002)
H12: at (0.591, 1.275, -3.162); force (0.0002, 0.0002, 0.0003)
H13: at (1.265, -2.657, 1.008); force (0.0001, 0.0000, -0.0002)
H14: at (-3.469, -2.026, 1.300); force (-0.0020, -0.0077, -0.0116)
H15: at (-5.580, 1.789, -0.237); force (-0.0032, -0.0053, -0.0131)
H16: at (-2.618, 3.111, -1.407); force (0.0008, 0.0045, 0.0077)
H17: at (-0.847, 2.864, 2.963); force (-0.0498, -0.0340, -0.0159)
H18: at (-3.637, 0.777, 5.869); force (0.0014, 0.0002, -0.0035)

Bond to hydrogen, length, relaxed length, force on H away from its neighbour:
C3–H10 2.063 2.063 -0.0003
C3–H11 2.063 2.063 -0.0002
C4–H12 2.047 2.047 -0.0001
C5–H13 2.052 2.052 -0.0001
C6–H14 2.045 2.045 0.0044
C7–H15 2.038 2.038 0.0046
C7–H16 2.038 2.038 -0.0020
C8–H17 2.455 2.047 -0.0622
O9–H18 1.813 1.813 -0.0022

## COC(=O)[SiH2]CC(N)=O

Energy above the relaxed shape: 0.1407 hartree

C1: at (2.492, 4.892, -2.712); force (-0.0680, 0.0852, -0.0404)
O2: at (0.074, 3.585, -2.400); force (-0.0114, -0.0129, 0.0172)
C3: at (0.146, 1.576, -0.530); force (0.0971, 0.0750, -0.0466)
O4: at (2.368, 1.477, 0.254); force (-0.0528, -0.0407, 0.0234)
Si5: at (-3.013, -0.078, -0.223); force (0.0838, -0.0612, 0.0194)
C6: at (-2.308, -2.173, 2.589); force (-0.1105, 0.0131, -0.0076)
C7: at (-0.975, -4.418, 1.951); force (0.0716, -0.0380, -0.0210)
N8: at (1.778, -4.178, 1.625); force (-0.1165, 0.2002, 0.0773)
O9: at (-2.097, -6.382, 1.584); force (0.0082, -0.0070, -0.0022)
H10: at (3.741, 3.901, -3.778); force (0.0426, -0.0418, -0.0124)
H11: at (2.096, 6.611, -4.353); force (-0.0021, -0.0446, 0.0486)
H12: at (3.174, 5.954, -1.092); force (0.0001, -0.0138, 0.0031)
H13: at (-4.458, 1.810, 0.319); force (-0.0660, 0.0711, 0.0203)
H14: at (-3.248, -1.239, -2.568); force (-0.0103, -0.0171, -0.0283)
H15: at (-4.560, -2.748, 3.248); force (0.0693, 0.0134, -0.0107)
H16: at (-1.438, -0.987, 3.892); force (0.0136, 0.0198, 0.0284)
H17: at (2.542, -2.048, 1.710); force (-0.0233, -0.0890, -0.0110)
H18: at (2.561, -5.527, 0.985); force (0.0746, -0.1117, -0.0575)

Bond to hydrogen, length, relaxed length, force on H away from its neighbour:
C1–H10 1.918 2.054 0.0562
C1–H11 2.409 2.048 -0.0646
C1–H12 2.054 2.053 -0.0047
Si5–H13 2.439 2.784 0.0987
Si5–H14 2.627 2.781 0.0337
C6–H15 2.416 2.057 -0.0707
C6–H16 1.965 2.063 0.0368
N8–H17 2.264 1.904 -0.0920
N8–H18 1.686 1.895 0.1458

## N#C[C@@](O)([SiH3])Cc1ccc(N)cc1

Energy above the relaxed shape: 0.0797 hartree

N1: at (2.134, 1.611, 5.810); force (-0.0222, -0.0473, -0.0385)
C2: at (1.258, -0.063, 4.584); force (0.0097, 0.0347, 0.0480)
C3: at (-0.210, -2.263, 3.379); force (0.0846, 0.0238, 0.0461)
O4: at (1.651, -3.624, 2.034); force (-0.0322, -0.0671, 0.0583)
Si5: at (-1.518, -4.290, 6.041); force (0.0116, -0.0384, -0.0374)
C6: at (-2.012, -1.119, 1.803); force (-0.0623, 0.0324, -0.0976)
C7: at (-0.915, 0.363, -0.618); force (-0.0298, -0.0031, 0.1110)
C8: at (-0.381, 2.898, -0.362); force (0.0198, 0.0020, -0.0253)
C9: at (0.879, 4.159, -2.375); force (-0.0448, -0.0419, 0.0547)
C10: at (1.285, 2.958, -4.541); force (-0.0102, -0.0678, -0.0578)
N11: at (2.641, 4.060, -6.572); force (-0.0214, 0.0685, -0.0027)
C12: at (0.349, 0.346, -4.810); force (0.0618, 0.0234, -0.0191)
C13: at (-0.496, -0.980, -2.686); force (0.0075, -0.0216, -0.0968)
H14: at (2.348, -2.758, 0.746); force (0.0242, 0.0459, -0.0546)
H15: at (0.579, -5.140, 7.633); force (-0.0003, -0.0012, 0.0017)
H16: at (-2.792, -6.461, 4.526); force (0.0101, 0.0148, 0.0159)
H17: at (-3.356, -2.924, 7.343); force (-0.0216, 0.0184, 0.0173)
H18: at (-3.104, -2.599, 0.886); force (-0.0039, -0.0083, 0.0010)
H19: at (-3.474, 0.043, 2.653); force (0.0065, 0.0039, 0.0116)
H20: at (-0.810, 3.803, 1.397); force (0.0003, 0.0069, 0.0033)
H21: at (1.100, 6.024, -2.240); force (0.0190, 0.0731, 0.0076)
H22: at (2.213, 6.139, -6.696); force (0.0163, -0.0638, 0.0073)
H23: at (2.103, 3.400, -8.286); force (0.0002, -0.0056, 0.0033)
H24: at (1.160, -0.605, -6.573); force (-0.0243, 0.0080, 0.0252)
H25: at (-0.970, -2.966, -3.106); force (0.0012, 0.0106, 0.0178)

Bond to hydrogen, length, relaxed length, force on H away from its neighbour:
O4–H14 1.701 1.826 0.0746
Si5–H15 2.767 2.779 0.0011
Si5–H16 2.938 2.784 -0.0235
Si5–H17 2.634 2.785 0.0332
C6–H18 2.055 2.062 0.0076
C6–H19 2.052 2.061 0.0024
C8–H20 2.024 2.044 0.0059
C9–H21 1.883 2.045 0.0752
N11–H22 2.126 1.900 -0.0661
N11–H23 1.914 1.901 -0.0011
C12–H24 2.161 2.045 -0.0332
C13–H25 2.085 2.047 -0.0140

## C#CC[SiH2]OCCC=C

Energy above the relaxed shape: 0.0124 hartree

C1: at (5.276, 1.991, 0.365); force (-0.0638, -0.0257, 0.0595)
C2: at (3.635, 1.342, 1.915); force (0.0591, 0.0250, -0.0598)
C3: at (1.750, 0.486, 3.608); force (-0.0287, -0.0054, 0.0096)
Si4: at (0.639, -2.828, 2.994); force (0.0127, 0.0042, -0.0370)
O5: at (-1.082, -2.931, 0.394); force (-0.0030, -0.0005, 0.0146)
C6: at (-0.347, -2.433, -2.141); force (0.0268, -0.0120, 0.0174)
C7: at (-2.005, -0.532, -3.330); force (0.0173, 0.0289, -0.0052)
C8: at (-1.842, 1.992, -2.010); force (0.0278, -0.0045, -0.0150)
C9: at (-3.736, 3.166, -0.918); force (-0.0309, 0.0139, 0.0218)
H10: at (6.582, 2.664, -0.909); force (0.0200, 0.0088, -0.0180)
H11: at (0.044, 1.703, 3.571); force (0.0097, -0.0035, 0.0008)
H12: at (2.493, 0.461, 5.497); force (0.0030, 0.0031, 0.0141)
H13: at (2.982, -4.381, 2.670); force (-0.0062, 0.0013, 0.0031)
H14: at (-0.936, -3.694, 5.006); force (-0.0096, -0.0050, 0.0123)
H15: at (-0.376, -4.218, -3.107); force (-0.0040, -0.0084, -0.0090)
H16: at (1.615, -1.811, -2.165); force (0.0034, 0.0035, -0.0010)
H17: at (-1.443, -0.324, -5.340); force (-0.0049, -0.0014, 0.0098)
H18: at (-3.863, -1.180, -3.188); force (-0.0334, -0.0104, -0.0040)
H19: at (0.032, 2.905, -1.988); force (-0.0095, -0.0051, -0.0023)
H20: at (-5.632, 2.279, -0.719); force (0.0156, 0.0085, -0.0053)
H21: at (-3.499, 5.048, -0.033); force (-0.0012, -0.0152, -0.0064)

Bond to hydrogen, length, relaxed length, force on H away from its neighbour:
C1–H10 1.945 2.005 0.0283
C3–H11 2.096 2.063 -0.0099
C3–H12 2.030 2.065 0.0142
Si4–H13 2.830 2.794 -0.0062
Si4–H14 2.698 2.781 0.0164
C6–H15 2.030 2.060 0.0117
C6–H16 2.058 2.066 0.0043
C7–H17 2.097 2.067 -0.0108
C7–H18 1.973 2.062 0.0346
C8–H19 2.085 2.050 -0.0108
C9–H20 2.103 2.045 -0.0182
C9–H21 2.093 2.042 -0.0165